Computed geometry of N#C[C@@H]1CCC[C@@H]([N+](=O)[O-])O1, C6H8N2O3 (gas phase, Å, at the energy minimum):

Rotational constants (GHz): 2.066, 0.819, 0.686

19
N#C[C@@H]1CCC[C@@H]([N+](=O)[O-])O1 C6H8N2O3
N -0.885 -2.587 -2.834
C -0.591 -1.726 -2.122
C -0.148 -0.656 -1.221
C 0.979 -1.134 -0.316
C 1.288 -0.054 0.711
C 0.022 0.256 1.497
C -1.119 0.615 0.562
N -0.883 2.048 0.058
O -0.967 2.917 0.909
O -0.615 2.221 -1.117
O -1.313 -0.257 -0.488
H 0.189 0.184 -1.829
H 0.671 -2.054 0.183
H 1.846 -1.362 -0.936
H 2.075 -0.384 1.387
H 1.651 0.846 0.209
H -0.294 -0.629 2.052
H 0.161 1.067 2.208
H -2.067 0.692 1.086